**Calculated bonds broken and formed (gas phase, 298.15 K, bond dissociation enthalpies in kJ/mol, machine-learned potential, ±2 kJ/mol)**

NCCNS(=O)(=O)CN + hydrogen peroxide, OO → NCCNS(=O)(=O)CO + hydroxylamine, NO; broken C-N in NCCNS(=O)(=O)CN 373.3, O-O in hydrogen peroxide, OO 209.5; formed C-O in NCCNS(=O)(=O)CO 406.0, N-O in hydroxylamine, NO 265.9; ΔH 582.8 - 671.9 = -89.1 kJ/mol